# Enthalpies of isomers (calculated, gas phase, 298.15 K)

## C13H20N4O (±0.8 kcal/mol)

isomer: relative enthalpy (kcal/mol)
- CC(C)(CC(N)=O)c1ncc2c(n1)C[C@H](CN)C2: 0.0
- CC(C)c1nccc(N[C@H]2CN[C@@H]3OCC[C@H]23)n1: 18.6
- CCc1cc(CC(=O)[C@H]2CCNC2)nc(CN)n1: 25.7
- C[C@H](c1cnncn1)[C@H]1CO[C@@H]2CCCCN[C@H]12: 60.1
- c1nncc(CN[C@H]2CCO[C@H]3CCC[C@H]3C2)n1: 63.7
- C[C@H]1C[C@H](/C=N\c2ccnnn2)CCC[C@@H]1CO: 79.9

## C9H19N3O3S (±0.3 kcal/mol)

- C[C@]1(NO)CCC[C@@H]2NCC[C@@]21S(N)(=O)=O: 0.0
- C[C@]1(NO)CCC[C@H]2NCC[C@]21S(N)(=O)=O: 0.7
- C[C@]1(NO)CCC[C@H]2NCC[C@@]21S(N)(=O)=O: 6.5
- C[C@]1(NO)CCC[C@@H]2NCC[C@]21S(N)(=O)=O: 8.6

## C12H13NO3 (±0.3 kcal/mol)

- O=C(O)C[C@H]1CC[C@H](c2ccncc2)C1=O: 0.0
- O=C(O)C[C@H]1CC[C@@H](c2ccncc2)C1=O: 1.3